A distorted molecule: calculated positions (bohr) and forces (hartree/bohr, ±0.00018); atoms in the order of the SMILES, hydrogens last

**C#CCCC(=O)OC(=O)Cc1ccc(OC)cc1**

Energy above the relaxed shape: 0.2682 hartree

{"atoms": ["C", "C", "C", "C", "C", "O", "O", "C", "O", "C", "C", "C", "C", "C", "O", "C", "C", "C", "H", "H", "H", "H", "H", "H", "H", "H", "H", "H", "H", "H", "H", "H"],
 "positions": [[4.125, 4.973, -4.04], [4.409, 3.642, -2.084], [4.506, 1.664, -0.085], [3.509, -0.524, -0.851], [3.596, -2.423, 1.308], [3.913, -1.923, 3.373], [2.739, -4.824, 0.61], [1.227, -6.236, 2.171], [1.705, -8.128, 2.246], [-0.704, -4.575, 3.374], [-1.664, -2.591, 1.817], [-2.922, -3.198, -0.52], [-3.687, -1.348, -1.912], [-3.58, 1.013, -1.265], [-4.563, 3.004, -2.984], [-3.895, 5.529, -2.234], [-2.512, 1.924, 1.171], [-1.685, 0.071, 2.569], [3.86, 6.231, -5.679], [6.49, 2.013, 0.529], [3.224, 2.64, 1.475], [2.051, -0.735, -1.659], [5.152, -1.524, -2.172], [-2.243, -6.103, 3.984], [-0.331, -4.072, 5.358], [-3.168, -5.236, -1.034], [-4.617, -1.747, -3.512], [-1.853, 5.646, -2.135], [-4.501, 6.424, -4.118], [-4.962, 6.118, -0.526], [-2.049, 3.633, 1.93], [-0.834, 0.295, 4.573]],
 "forces": [[0.0065, -0.031, 0.0512], [-0.02, 0.0415, -0.0813], [0.0196, 0.2056, 0.055], [0.2409, -0.1615, 0.0536], [-0.0616, -0.0337, -0.1014], [0.0333, 0.0266, 0.1164], [0.0401, 0.0561, -0.0466], [-0.0657, 0.4204, -0.0069], [0.0735, -0.4578, 0.0391], [-0.0502, -0.0725, 0.0665], [-0.0507, 0.0472, -0.0395], [0.064, -0.0861, 0.1033], [-0.0301, 0.0134, -0.0453], [0.0074, 0.18, 0.0345], [0.0204, -0.0554, 0.0405], [-0.0217, -0.0097, -0.0494], [-0.036, -0.0339, -0.0867], [0.0516, -0.1142, 0.0806], [0.0051, -0.0155, 0.0221], [-0.0138, -0.0293, 0.0068], [0.0274, -0.0227, -0.0207], [-0.2056, -0.0131, -0.1139], [-0.0433, 0.0212, 0.0185], [0.0179, 0.0294, -0.0224], [0.0182, 0.0073, -0.012], [0.0038, 0.0229, 0.0022], [-0.0314, -0.0115, -0.0628], [0.0027, 0.0063, 0.0094], [0.0069, 0.0062, 0.0389], [0.0099, 0.0016, -0.0131], [-0.0062, 0.0561, 0.0005], [-0.0129, 0.0062, -0.0372]]}